## Deprotonation enthalpies, computed (gas phase, 298.15 K, ±1.9 kJ/mol)

### Oc1ccc(Cl)o1

| ion formed | atom | deprotonation enthalpy (kJ/mol) |
| --- | --- | --- |
| [O-]c1ccc(Cl)o1 | O | 1393.2 |

### CC(C#N)C=O

| ion formed | atom | deprotonation enthalpy (kJ/mol) |
| --- | --- | --- |
| C[C-](C#N)C=O | C | 1397.8 |

### OCCC1CCC1F

| ion formed | atom | deprotonation enthalpy (kJ/mol) |
| --- | --- | --- |
| [O-]CCC1CCC1F | O | 1552.1 |

### O=C(O)c1ncco1

| ion formed | atom | deprotonation enthalpy (kJ/mol) |
| --- | --- | --- |
| O=C([O-])c1ncco1 | O | 1405.2 |

### CCCC(CS)N(C)C

| ion formed | atom | deprotonation enthalpy (kJ/mol) |
| --- | --- | --- |
| CCCC(C[S-])N(C)C | S | 1468.4 |

### NCc1nc(O)c[nH]1

| ion formed | atom | deprotonation enthalpy (kJ/mol) |
| --- | --- | --- |
| NCc1nc(O)c[n-]1 | N | 1452.2 |
| NCc1nc([O-])c[nH]1 | O | 1502.2 |
| [NH-]Cc1nc(O)c[nH]1 | N | 1587.5 |

### CS(=O)CC(=N)N

| ion formed | atom | deprotonation enthalpy (kJ/mol) |
| --- | --- | --- |
| CS(=O)[CH-]C(=N)N | C | 1489.4 |
| CS(=O)CC(=N)[NH-] | N | 1505.9 |
| [CH2-]S(=O)CC(=N)N | C | 1536.2 |